## Electron affinities of radicals, computed (gas phase, 298.15 K, ±2 kJ/mol)

| radical | anion | electron affinity (kJ/mol) |
| --- | --- | --- |
| [NH]Cc1ccc2c(O)c[nH]c2c1 | [NH-]Cc1ccc2c(O)c[nH]c2c1 | 104 |
| [NH]CC#CCS | [NH-]CC#CCS | 104 |
| NCc1ccc2c([O])c[nH]c2c1 | NCc1ccc2c([O-])c[nH]c2c1 | 156 |
| COC(=O)[CH]C(O)CC(C)C | COC(=O)[CH-]C(O)CC(C)C | 195 |
| NCc1ccc2c(c1)[N]C=C2O | NCc1ccc2c(O)c[n-]c2c1 | 211 |
| NCC#CC[S] | NCC#CC[S-] | 222 |
| COC(=O)CC([O])CC(C)C | COC(=O)CC([O-])CC(C)C | 225 |
| [CH2]S(=O)(=O)c1ccc2ccc(C(=O)O)nc2c1 | [CH2-]S(=O)(=O)c1ccc2ccc(C(=O)O)nc2c1 | 278 |
| CS(=O)(=O)c1ccc2ccc(C([O])=O)nc2c1 | CS(=O)(=O)c1ccc2ccc(C(=O)[O-])nc2c1 | 381 |